**Calculated vibrations of O=CC/C=C/C(=O)CS, C6H8O2S (gas phase, harmonic)**

Vibrational wavenumbers, cm⁻¹: 30, 53, 81, 117, 145, 162, 221, 247, 269, 354, 493, 521, 613, 686, 718, 766, 816, 851, 879, 912, 998, 1016, 1031, 1121, 1165, 1213, 1250, 1293, 1314, 1333, 1366, 1417, 1449, 1476, 1701, 1732, 1783, 2705, 2940, 3016, 3076, 3090, 3156, 3171, 3189
Zero-point energy: 3.468 eV
Entropy at 298.15 K (vibrations below 60 cm^-1 counted as 60): 429.6 J/(mol K)
Rotational constants (GHz): 2.183, 0.641, 0.559